## Conformers of CC(=O)[C@@H](Sc1nnco1)[C@H]1CCCC[C@@H](CCO)C1 (computed, gas phase, atoms numbered as in the SMILES, hydrogens last, machine-learned potential, ±0.1 kcal/mol)

conformer	shape	ΔE (kcal/mol)
1	C1-C2-C4-S5 91°; C2-C4-S5-C6 64°; C4-S5-C6-N7 83°; C2-C4-C11-C12 58°; C15-C16-C17-C18 -156°; hydrogen bond O19-H···N7 1.97 Å	0.00
2	C1-C2-C4-S5 89°; C2-C4-S5-C6 69°; C4-S5-C6-N7 89°; C2-C4-C11-C12 60°; C15-C16-C17-C18 -142°; hydrogen bond O19-H···N7 2.01 Å	0.02
3	C1-C2-C4-S5 60°; C2-C4-S5-C6 -100°; C4-S5-C6-N7 3°; C2-C4-C11-C12 160°; C15-C16-C17-C18 -157°	1.92
4	C1-C2-C4-S5 86°; C2-C4-S5-C6 65°; C4-S5-C6-N7 -120°; C2-C4-C11-C12 66°; C15-C16-C17-C18 -164°	2.09
5	C1-C2-C4-S5 147°; C2-C4-S5-C6 -67°; C4-S5-C6-N7 0°; C2-C4-C11-C12 159°; C15-C16-C17-C18 -57°	2.79